Electron affinities of radicals, calculated (gas phase, 298.15 K, from a machine-learned potential, ±1.8 kJ/mol)

| radical | anion | electron affinity (kJ/mol) |
| --- | --- | --- |
| NCC[CH]C(N)=O | NCC[CH-]C(N)=O | 161 |
| [NH]C(=O)CCCN | [NH-]C(=O)CCCN | 291 |